**Tautomeric equilibria (calculated, isolated molecules, 298.15 K, from a machine-learned potential, ±2 kJ/mol)**

| tautomer A | tautomer B | ΔH (A to B) (kJ/mol) | ΔG (A to B) (kJ/mol) |
| --- | --- | --- | --- |
| COCNC(O)=COC(C)=O | COCNC(=O)COC(C)=O | -107 | -106 |
| C=C(O)OCC(O)=NCOC | COCNC(=O)COC(C)=O | -170 | -177 |
| C=C(O)OC=C(O)NCOC | COCNC(=O)COC(C)=O | -219 | -224 |
| COCN=C(O)COC(C)=O | COCNC(=O)COC(C)=O | -51 | -56 |
| CCC(C)CC=[N+]([O-])O | CCC(C)CC[N+](=O)[O-] | -48 | -47 |
| C=C(O)c1ccc2cccc(C=O)c2c1 | CC(=O)c1ccc2cccc(C=O)c2c1 | -54 | -55 |